# Conformers (calculated, gas phase, atoms numbered as in the SMILES, hydrogens last, machine-learned potential, ±0.1 kcal/mol)

## C=C[C@H]1CC[C@@H](S(=O)(=O)Nc2nncs2)[C@@H](OC(F)(F)F)S1

| conformer | shape | ΔE (kcal/mol) |
| --- | --- | --- |
| 1 | C1-C2-C3-C4 127°; C5-C6-S7-O8 -177°; C6-S7-N10-C11 -59°; S7-N10-C11-N12 131°; C6-C16-O17-C18 -143° | 0.00 |
| 2 | C1-C2-C3-C4 128°; C5-C6-S7-O8 68°; C6-S7-N10-C11 79°; S7-N10-C11-N12 -46°; C6-C16-O17-C18 -142° | 1.81 |
| 3 | C1-C2-C3-C4 129°; C5-C6-S7-O8 46°; C6-S7-N10-C11 -78°; S7-N10-C11-N12 49°; C6-C16-O17-C18 -143° | 1.92 |
| 4 | C1-C2-C3-C4 126°; C5-C6-S7-O8 -59°; C6-S7-N10-C11 -87°; S7-N10-C11-N12 158°; C6-C16-O17-C18 -106°; C2 on C3 equatorial; S7 on C6 axial; O17 on C16 equatorial | 2.99 |
| 5 | C1-C2-C3-C4 -7°; C5-C6-S7-O8 70°; C6-S7-N10-C11 58°; S7-N10-C11-N12 -8°; C6-C16-O17-C18 -120°; C2 on C3 equatorial; S7 on C6 axial; O17 on C16 equatorial | 4.32 |

## C=C[C@H]1CC[C@H](S(C)(=O)=O)CN[C@]1(N)CC

| conformer | shape | ΔE (kcal/mol) |
| --- | --- | --- |
| 1 | C1-C2-C3-C4 -23°; C5-C6-S7-C8 170°; N12-C13-N14-H32 179°; N12-C13-C15-C16 61°; hydrogen bond N12-H···O10 2.27 Å | 0.00 |
| 2 | C1-C2-C3-C4 -23°; C5-C6-S7-C8 54°; N12-C13-N14-H32 -179°; N12-C13-C15-C16 61° | 0.03 |
| 3 | C1-C2-C3-C4 -24°; C5-C6-S7-C8 59°; N12-C13-N14-H32 53°; N12-C13-C15-C16 50° | 0.43 |
| 4 | C1-C2-C3-C4 109°; C5-C6-S7-C8 54°; N12-C13-N14-H32 -49°; N12-C13-C15-C16 -62° | 1.43 |
| 5 | C1-C2-C3-C4 111°; C5-C6-S7-C8 170°; N12-C13-N14-H32 -49°; N12-C13-C15-C16 -62°; hydrogen bond N12-H···O10 2.24 Å | 1.59 |

## C=C[C@H]1CC[C@H](S(C)(=O)=O)CN[C@@]1(N)CC

| conformer | shape | ΔE (kcal/mol) |
| --- | --- | --- |
| 1 | C1-C2-C3-C4 128°; C5-C6-S7-C8 -74°; N12-C13-N14-H32 61°; N12-C13-C15-C16 -54° | 0.00 |
| 2 | C1-C2-C3-C4 129°; C5-C6-S7-C8 170°; N12-C13-N14-H32 62°; N12-C13-C15-C16 -54° | 0.39 |
| 3 | C1-C2-C3-C4 -9°; C5-C6-S7-C8 -68°; N12-C13-N14-H32 73°; N12-C13-C15-C16 62° | 1.33 |
| 4 | C1-C2-C3-C4 106°; C5-C6-S7-C8 -72°; N12-C13-N14-H32 176°; N12-C13-C15-C16 -62° | 1.47 |
| 5 | C1-C2-C3-C4 -11°; C5-C6-S7-C8 171°; N12-C13-N14-H32 61°; N12-C13-C15-C16 67° | 2.51 |